## Conformers, calculated (gas phase, atoms numbered as in the SMILES, hydrogens last, machine-learned potential, ±0.4 kJ/mol)

### C#CCCC(O)(O)C(F)F

conformer: shape | relative energy (kJ/mol)
1: C2-C3-C4-C5 -64°; C3-C4-C5-O6 72°; C4-C5-O6-H16 -48°; C4-C5-O7-H17 -178°; C4-C5-C8-F9 53° | 0.0
2: C2-C3-C4-C5 -64°; C3-C4-C5-O6 -52°; C4-C5-O6-H16 163°; C4-C5-O7-H17 -41°; C4-C5-C8-F9 62° | 2.8
3: C2-C3-C4-C5 -173°; C3-C4-C5-O6 59°; C4-C5-O6-H16 67°; C4-C5-O7-H17 172°; C4-C5-C8-F9 -164° | 8.6
4: C2-C3-C4-C5 180°; C3-C4-C5-O6 63°; C4-C5-O6-H16 -176°; C4-C5-O7-H17 -161°; C4-C5-C8-F9 60° | 8.9
5: C2-C3-C4-C5 -73°; C3-C4-C5-O6 -170°; C4-C5-O6-H16 -169°; C4-C5-O7-H17 -71°; C4-C5-C8-F9 50° | 9.1

18
C#CCCC(O)(O)C(F)F conformer 1, 0.0 kJ/mol
C -0.15 1.64 -2.70
C -0.59 0.71 -2.08
C -1.11 -0.43 -1.31
C -0.96 -0.27 0.20
C 0.49 -0.19 0.67
O 1.12 1.01 0.34
O 1.15 -1.30 0.13
C 0.57 -0.23 2.20
F -0.11 -1.29 2.69
F 1.87 -0.37 2.56
H 0.22 2.47 -3.25
H -0.59 -1.33 -1.63
H -2.17 -0.55 -1.55
H -1.43 -1.13 0.68
H -1.48 0.63 0.54
H 0.95 1.20 -0.59
H 2.06 -1.27 0.44
H 0.18 0.68 2.65

18
C#CCCC(O)(O)C(F)F conformer 2, 2.8 kJ/mol
C -2.22 1.09 -1.92
C -1.13 1.31 -1.44
C 0.19 1.53 -0.85
C 0.88 0.23 -0.42
C 0.15 -0.51 0.69
O -0.08 0.40 1.73
O -1.04 -1.12 0.28
C 1.00 -1.67 1.22
F 2.14 -1.20 1.76
F 1.34 -2.51 0.22
H -3.18 0.92 -2.35
H 0.08 2.19 0.01
H 0.81 2.03 -1.58
H 1.88 0.49 -0.05
H 1.00 -0.44 -1.26
H -0.76 0.02 2.29
H -1.51 -0.53 -0.31
H 0.45 -2.23 1.98

18
C#CCCC(O)(O)C(F)F conformer 3, 8.6 kJ/mol
C -0.24 -2.90 -2.43
C -0.46 -1.94 -1.73
C -0.70 -0.78 -0.87
C 0.55 -0.43 -0.06
C 0.31 0.66 0.98
O -0.69 0.31 1.90
O 1.53 0.88 1.60
C -0.22 1.95 0.36
F -0.08 2.96 1.26
F 0.50 2.29 -0.73
H -0.06 -3.74 -3.05
H -1.53 -0.99 -0.20
H -0.99 0.06 -1.49
H 1.36 -0.12 -0.72
H 0.90 -1.31 0.49
H -0.35 -0.43 2.42
H 1.44 1.66 2.17
H -1.27 1.88 0.09

18
C#CCCC(O)(O)C(F)F conformer 4, 8.9 kJ/mol
C -1.34 -2.81 -2.34
C -0.68 -2.24 -1.52
C 0.10 -1.51 -0.52
C -0.37 -0.07 -0.39
C 0.43 0.70 0.64
O 1.77 0.73 0.20
O 0.29 0.05 1.88
C -0.05 2.14 0.76
F -1.34 2.21 1.11
F 0.67 2.74 1.76
H -1.92 -3.33 -3.07
H 1.16 -1.53 -0.79
H 0.01 -2.01 0.45
H -1.42 -0.04 -0.10
H -0.27 0.44 -1.35
H 2.30 1.17 0.88
H 0.53 0.66 2.58
H 0.11 2.70 -0.16

### C#CCCC(O)(O)C(N)=O

1: C2-C3-C4-C5 65°; C3-C4-C5-O6 -74°; C4-C5-O6-H16 51°; C4-C5-O7-H17 112°; C4-C5-C8-N9 81°; hydrogen bond O7-H···O10 2.01 Å | 0.0
2: C2-C3-C4-C5 -180°; C3-C4-C5-O6 55°; C4-C5-O6-H16 107°; C4-C5-O7-H17 156°; C4-C5-C8-N9 78°; hydrogen bond O6-H···O10 1.98 Å | 2.6
3: C2-C3-C4-C5 178°; C3-C4-C5-O6 176°; C4-C5-O6-H16 154°; C4-C5-O7-H17 114°; C4-C5-C8-N9 72°; hydrogen bond O7-H···O10 1.97 Å | 3.1
4: C2-C3-C4-C5 -176°; C3-C4-C5-O6 54°; C4-C5-O6-H16 148°; C4-C5-O7-H17 99°; C4-C5-C8-N9 92°; hydrogen bond O7-H···O10 2.06 Å | 7.3
5: C2-C3-C4-C5 81°; C3-C4-C5-O6 -178°; C4-C5-O6-H16 -156°; C4-C5-O7-H17 -116°; C4-C5-C8-N9 -74°; hydrogen bond O7-H···O10 1.94 Å | 7.5

19
C#CCCC(O)(O)C(N)=O conformer 1, 0.0 kJ/mol
C -2.93 1.39 -0.63
C -2.12 0.62 -1.07
C -1.11 -0.31 -1.58
C 0.28 -0.12 -0.96
C 0.31 -0.43 0.54
O -0.30 0.59 1.30
O -0.29 -1.67 0.77
C 1.76 -0.50 1.03
N 2.34 0.69 1.27
O 2.32 -1.58 1.12
H -3.66 2.07 -0.26
H -1.03 -0.18 -2.66
H -1.44 -1.33 -1.39
H 0.97 -0.81 -1.45
H 0.64 0.90 -1.12
H -1.17 0.77 0.92
H 0.43 -2.25 1.07
H 1.74 1.48 1.42
H 3.26 0.69 1.68

19
C#CCCC(O)(O)C(N)=O conformer 2, 2.6 kJ/mol
C -0.35 3.38 -2.12
C -0.66 2.49 -1.37
C -1.01 1.39 -0.47
C 0.11 0.35 -0.41
C -0.26 -0.80 0.52
O -1.47 -1.39 0.17
O -0.34 -0.28 1.83
C 0.82 -1.90 0.44
N 1.95 -1.64 1.13
O 0.63 -2.89 -0.24
H -0.08 4.17 -2.77
H -1.20 1.78 0.53
H -1.93 0.92 -0.81
H 0.29 -0.06 -1.40
H 1.03 0.81 -0.06
H -1.24 -2.24 -0.23
H -0.92 -0.87 2.31
H 1.95 -0.91 1.81
H 2.67 -2.34 1.15

19
C#CCCC(O)(O)C(N)=O conformer 3, 3.1 kJ/mol
C 0.42 -1.68 3.49
C 0.04 -1.01 2.56
C -0.39 -0.22 1.41
C 0.07 -0.85 0.09
C -0.40 -0.07 -1.12
O 0.16 -0.70 -2.25
O -1.79 -0.07 -1.22
C 0.06 1.40 -1.06
N 1.37 1.59 -1.26
O -0.74 2.29 -0.81
H 0.74 -2.27 4.31
H 0.00 0.79 1.50
H -1.48 -0.14 1.41
H -0.34 -1.86 -0.01
H 1.15 -0.93 0.07
H -0.42 -0.50 -2.99
H -2.06 0.85 -1.09
H 1.71 2.54 -1.32
H 1.91 0.86 -1.69

19
C#CCCC(O)(O)C(N)=O conformer 4, 7.3 kJ/mol
C 2.28 2.52 1.93
C 1.78 1.57 1.39
C 1.13 0.43 0.74
C -0.35 0.72 0.47
C -1.11 -0.46 -0.13
O -0.93 -1.58 0.70
O -2.48 -0.16 -0.20
C -0.64 -0.75 -1.57
N 0.34 -1.67 -1.68
O -1.14 -0.14 -2.50
H 2.73 3.36 2.41
H 1.65 0.22 -0.19
H 1.22 -0.45 1.38
H -0.46 1.57 -0.20
H -0.86 0.96 1.41
H -1.75 -2.09 0.64
H -2.64 0.12 -1.11
H 0.57 -2.23 -0.89
H 0.65 -1.93 -2.60

### C#CCCC(O)(O)[C@@H]1CO1

1: C2-C3-C4-C5 64°; C3-C4-C5-O6 50°; C4-C5-O6-H16 168°; C4-C5-O7-H17 53°; C4-C5-C8-C9 -84°; hydrogen bond O6-H···O10 2.21 Å | 0.0
2: C2-C3-C4-C5 -81°; C3-C4-C5-O6 -59°; C4-C5-O6-H16 167°; C4-C5-O7-H17 67°; C4-C5-C8-C9 -87°; hydrogen bond O6-H···O10 2.13 Å | 4.1
3: C2-C3-C4-C5 178°; C3-C4-C5-O6 -56°; C4-C5-O6-H16 169°; C4-C5-O7-H17 64°; C4-C5-C8-C9 -88°; hydrogen bond O6-H···O10 2.19 Å | 4.8
4: C2-C3-C4-C5 -178°; C3-C4-C5-O6 60°; C4-C5-O6-H16 162°; C4-C5-O7-H17 77°; C4-C5-C8-C9 -82°; hydrogen bond O6-H···O10 2.13 Å | 5.0
5: C2-C3-C4-C5 180°; C3-C4-C5-O6 -57°; C4-C5-O6-H16 167°; C4-C5-O7-H17 -176°; C4-C5-C8-C9 -94°; hydrogen bond O6-H···O10 2.18 Å | 8.5

### C#CCCC(O)(O)CC(C)=O

1: C2-C3-C4-C5 -64°; C3-C4-C5-O6 -47°; C4-C5-O6-H17 -164°; C4-C5-O7-H18 -56°; C4-C5-C8-C9 -176°; hydrogen bond O6-H···O11 1.97 Å | 0.0
2: C2-C3-C4-C5 80°; C3-C4-C5-O6 179°; C4-C5-O6-H17 -73°; C4-C5-O7-H18 -165°; C4-C5-C8-C9 -177°; hydrogen bond O7-H···O11 1.90 Å | 4.2
3: C2-C3-C4-C5 178°; C3-C4-C5-O6 -60°; C4-C5-O6-H17 164°; C4-C5-O7-H18 70°; C4-C5-C8-C9 176°; hydrogen bond O6-H···O11 1.93 Å | 4.8
4: C2-C3-C4-C5 -179°; C3-C4-C5-O6 -64°; C4-C5-O6-H17 83°; C4-C5-O7-H18 161°; C4-C5-C8-C9 178°; hydrogen bond O7-H···O11 1.91 Å | 5.1
5: C2-C3-C4-C5 -83°; C3-C4-C5-O6 -174°; C4-C5-O6-H17 -163°; C4-C5-O7-H18 -77°; C4-C5-C8-C9 -180°; hydrogen bond O6-H···O11 1.90 Å | 5.9

### C#CCCC(O)(O)c1ccc(OC)cc1

1: C2-C3-C4-C5 64°; C3-C4-C5-O6 -71°; C4-C5-O6-H21 48°; C4-C5-O7-H22 180°; C4-C5-C8-C9 102° | 0.0
2: C2-C3-C4-C5 -177°; C3-C4-C5-O6 61°; C4-C5-O6-H21 60°; C4-C5-O7-H22 174°; C4-C5-C8-C9 110° | 3.8
3: C2-C3-C4-C5 177°; C3-C4-C5-O6 -61°; C4-C5-O6-H21 -60°; C4-C5-O7-H22 -175°; C4-C5-C8-C9 -108° | 4.3
4: C2-C3-C4-C5 -79°; C3-C4-C5-O6 52°; C4-C5-O6-H21 37°; C4-C5-O7-H22 178°; C4-C5-C8-C9 103° | 6.1
5: C2-C3-C4-C5 78°; C3-C4-C5-O6 -53°; C4-C5-O6-H21 -38°; C4-C5-O7-H22 -179°; C4-C5-C8-C9 76° | 6.8

### C=C(C)C(C)(O)O

1: C1-C2-C4-C5 101°; C2-C4-O6-H16 180°; C2-C4-O7-H17 -56° | 0.0
2: C1-C2-C4-C5 125°; C2-C4-O6-H16 -179°; C2-C4-O7-H17 58° | 1.5
3: C1-C2-C4-C5 2°; C2-C4-O6-H16 179°; C2-C4-O7-H17 -58° | 6.8
4: C1-C2-C4-C5 111°; C2-C4-O6-H16 52°; C2-C4-O7-H17 -51° | 10.3
5: C1-C2-C4-C5 106°; C2-C4-O6-H16 160°; C2-C4-O7-H17 130° | 16.5

17
C=C(C)C(C)(O)O conformer 1, 0.0 kJ/mol
C 1.59 0.76 0.85
C 0.80 0.03 0.05
C 1.29 -0.57 -1.23
C -0.66 -0.18 0.40
C -1.57 0.74 -0.40
O -0.93 -1.54 0.11
O -0.95 0.09 1.75
H 2.62 0.93 0.59
H 1.21 1.20 1.76
H 0.69 -0.23 -2.08
H 1.20 -1.66 -1.20
H 2.33 -0.30 -1.41
H -2.61 0.54 -0.14
H -1.34 1.78 -0.18
H -1.44 0.56 -1.47
H -1.86 -1.69 0.32
H -0.36 -0.47 2.27

17
C=C(C)C(C)(O)O conformer 2, 1.5 kJ/mol
C 0.57 -0.04 -1.93
C -0.06 0.21 -0.78
C -1.05 1.34 -0.64
C 0.16 -0.63 0.45
C 0.58 0.19 1.66
O 1.13 -1.60 0.15
O -1.05 -1.27 0.83
H 0.37 0.56 -2.81
H 1.28 -0.85 -2.01
H -1.97 0.99 -0.19
H -0.65 2.13 -0.00
H -1.27 1.77 -1.61
H 0.74 -0.48 2.50
H -0.20 0.90 1.93
H 1.50 0.72 1.44
H 1.24 -2.14 0.94
H -1.33 -1.79 0.07

17
C=C(C)C(C)(O)O conformer 3, 6.8 kJ/mol
C 0.74 -0.19 -1.68
C -0.05 0.29 -0.72
C -1.05 1.37 -0.99
C -0.01 -0.23 0.70
C 1.04 -1.29 0.97
O 0.22 0.91 1.51
O -1.24 -0.83 1.06
H 0.67 0.20 -2.69
H 1.47 -0.96 -1.50
H -1.00 1.69 -2.03
H -0.88 2.23 -0.34
H -2.07 1.03 -0.81
H 2.03 -0.90 0.77
H 0.97 -1.59 2.02
H 0.86 -2.17 0.36
H 0.23 0.61 2.42
H -1.93 -0.16 0.94

17
C=C(C)C(C)(O)O conformer 4, 10.3 kJ/mol
C 0.95 1.43 0.86
C 0.02 0.68 0.25
C -1.43 1.05 0.26
C 0.39 -0.61 -0.47
C -0.14 -1.84 0.24
O -0.20 -0.62 -1.76
O 1.78 -0.79 -0.55
H 0.66 2.35 1.36
H 1.98 1.13 0.91
H -2.02 0.31 0.80
H -1.83 1.10 -0.75
H -1.57 2.02 0.74
H -1.23 -1.80 0.31
H 0.28 -1.90 1.24
H 0.14 -2.72 -0.33
H 0.04 0.20 -2.20
H 2.17 0.01 -0.90